Conformers of C=C[C@H]1O[C@H]1CN, computed (isolated molecules, atoms numbered as in the SMILES, hydrogens last, ±0.1 kcal/mol)

| conformer | shape | ΔE (kcal/mol) |
| --- | --- | --- |
| 1 | C1-C2-C3-O4 5°; O4-C5-C6-N7 -68°; C5-C6-N7-H15 -61° | 0.00 |
| 2 | C1-C2-C3-O4 6°; O4-C5-C6-N7 -74°; C5-C6-N7-H15 63° | 0.11 |
| 3 | C1-C2-C3-O4 2°; O4-C5-C6-N7 161°; C5-C6-N7-H15 -73° | 0.12 |
| 4 | C1-C2-C3-O4 144°; O4-C5-C6-N7 159°; C5-C6-N7-H15 -71° | 0.16 |
| 5 | C1-C2-C3-O4 3°; O4-C5-C6-N7 163°; C5-C6-N7-H15 59° | 0.40 |